## Calculated reaction energies (gas phase, 298.15 K, ±0.5 to 1.1 kcal/mol)

reaction: heat of reaction (kcal/mol)
O=C(NC[N+](=O)[O-])c1ccccc1 + methane (C) → toluene (Cc1ccccc1) + O=CNC[N+](=O)[O-]: 9.5
O=C(NC[N+](=O)[O-])c1ccccc1 + chlorine (ClCl) → O=C(NC[N+](=O)[O-])c1ccc(Cl)cc1 + hydrogen chloride (Cl): -28.9
Cc1cc(OC(F)(F)F)c(N)c(CP(C)C)c1F + nitric acid (O[N+](=O)[O-]) → Cc1c(F)c(CP(C)C)c(N)c(OC(F)(F)F)c1[N+](=O)[O-] + water (O): -21.9
Cc1cc(OC(F)(F)F)c(N)c(CP(C)C)c1F + chlorine (ClCl) → Cc1cc(OC(F)(F)F)c(N)c(C(Cl)P(C)C)c1F + hydrogen chloride (Cl): -25.9
CC(=O)Nc1c[nH]c(C(F)(F)F)n1 + chlorine (ClCl) → O=C(CCl)Nc1c[nH]c(C(F)(F)F)n1 + hydrogen chloride (Cl): -26.2
CC(=O)Nc1c[nH]c(C(F)(F)F)n1 + nitric acid (O[N+](=O)[O-]) → CC(=O)Nc1nc(C(F)(F)F)[nH]c1[N+](=O)[O-] + water (O): -23.7
CN=Cc1ccco1 + chlorine (ClCl) → CN=Cc1cc(Cl)co1 + hydrogen chloride (Cl): -25.9
CN=Cc1ccco1 + nitric acid (O[N+](=O)[O-]) → CN=Cc1occc1[N+](=O)[O-] + water (O): -25.7
CC(=O)N1CCC(C)CC1=O + chlorine (ClCl) → CC(=O)N1CCC(C)C(Cl)C1=O + hydrogen chloride (Cl): -26.8
CC(=O)N1CCC(C)CC1=O + chlorine (ClCl) → CC(=O)N1C(=O)CC(C)CC1Cl + hydrogen chloride (Cl): -30.8
CCC(C)(C)C + chlorine (ClCl) → CC(C)(C)CCCl + hydrogen chloride (Cl): -28.6
CCC(C)(C)C + chlorine (ClCl) → CCC(C)(C)CCl + hydrogen chloride (Cl): -29.2